Electron affinities of radicals, calculated (isolated molecules, 298.15 K, ±0.5 kcal/mol)

radical: anion; electron affinity (kcal/mol)
[O]N1CCOC(S)C1: [O-]N1CCOC(S)C1; 25.1
ON1CCOC([S])C1: ON1CCOC([S-])C1; 61.1
[O]N1CCOCC1: [O-]N1CCOCC1; 17.4
[S]C1CN(Cl)CCO1: [S-]C1CN(Cl)CCO1; 56.0
[S]C1CN(S)CCO1: [S-]C1CN(S)CCO1; 58.0
[S]N1CCOC(S)C1: [S-]N1CCOC(S)C1; 37.9
BrC1CC[N]C1: BrC1CC[N-]C1; 23.5
[C]#CC1CCN(C#C)C1: [C-]#CC1CCN(C#C)C1; 73.9
[C]#CN1CCC(C#C)C1: [C-]#CN1CCC(C#C)C1; 46.8
[C]#CC1CCN(C)C1: [C-]#CC1CCN(C)C1; 68.0
[C]#CC1CCN(C=C)C1: [C-]#CC1CCN(C=C)C1; 72.9
[C]#CC1CCN(C=O)C1: [C-]#CC1CCN(C=O)C1; 77.2
[C]#CC1CCN(CC)C1: [C-]#CC1CCN(CC)C1; 68.0